Calculated positions (Å), molecules relaxed and distorted. Atoms in the order of the SMILES, hydrogens last

C[S@@](=O)[C@H](O)C(=O)CN

Relaxed:
{"atoms": ["C", "S", "O", "C", "O", "C", "O", "C", "N", "H", "H", "H", "H", "H", "H", "H", "H", "H"],
 "positions": [[-0.243, 2.762, -0.138], [0.119, 1.315, -1.124], [1.513, 0.906, -0.785], [-0.997, 0.165, -0.173], [-0.875, 0.269, 1.2], [-0.685, -1.217, -0.751], [-1.198, -1.557, -1.789], [0.272, -2.138, -0.012], [1.16, -1.418, 0.896], [-1.285, 3.04, -0.287], [-0.045, 2.53, 0.905], [0.413, 3.549, -0.5], [-2.007, 0.438, -0.484], [-0.062, -0.234, 1.438], [-0.352, -2.819, 0.571], [0.777, -2.729, -0.778], [1.716, -2.062, 1.437], [1.775, -0.802, 0.372]]}

11.2 kcal/mol higher:
{"atoms": ["C", "S", "O", "C", "O", "C", "O", "C", "N", "H", "H", "H", "H", "H", "H", "H", "H", "H"],
 "positions": [[-0.252, 2.714, -0.134], [0.129, 1.331, -1.121], [1.529, 0.892, -0.805], [-0.96, 0.161, -0.146], [-0.856, 0.281, 1.182], [-0.726, -1.218, -0.775], [-1.175, -1.536, -1.785], [0.296, -2.175, 0.004], [1.135, -1.405, 0.886], [-1.304, 3.033, -0.319], [-0.051, 2.506, 0.885], [0.417, 3.552, -0.516], [-2.008, 0.434, -0.478], [-0.062, -0.212, 1.447], [-0.351, -2.785, 0.564], [0.812, -2.707, -0.789], [1.703, -2.077, 1.405], [1.787, -0.807, 0.378]]}

N[C@@H](Cl)C(=O)NC[N+](=O)[O-]

16.5 kcal/mol higher:
{"atoms": ["N", "C", "Cl", "C", "O", "N", "C", "N", "O", "O", "H", "H", "H", "H", "H", "H"],
 "positions": [[-0.378, 0.663, 2.738], [-0.895, 0.347, 1.525], [-1.972, 1.574, 0.712], [0.17, -0.04, 0.492], [1.312, 0.342, 0.673], [-0.223, -0.824, -0.481], [0.716, -1.068, -1.512], [0.79, 0.041, -2.51], [1.675, -0.053, -3.317], [-0.029, 1.056, -2.377], [0.429, 1.343, 2.571], [-1.003, 1.1, 3.376], [-1.572, -0.5, 1.758], [-1.246, -0.799, -0.647], [0.342, -1.869, -2.12], [1.751, -1.185, -1.103]]}

Relaxed:
{"atoms": ["N", "C", "Cl", "C", "O", "N", "C", "N", "O", "O", "H", "H", "H", "H", "H", "H"],
 "positions": [[-0.329, 0.742, 2.773], [-0.908, 0.308, 1.579], [-1.966, 1.555, 0.704], [0.183, -0.044, 0.576], [1.325, 0.325, 0.715], [-0.227, -0.834, -0.468], [0.68, -1.087, -1.517], [0.815, 0.08, -2.486], [1.714, -0.026, -3.3], [0.019, 0.996, -2.4], [0.448, 1.366, 2.61], [-0.994, 1.133, 3.42], [-1.594, -0.517, 1.74], [-1.211, -0.831, -0.68], [0.363, -1.923, -2.132], [1.681, -1.246, -1.134]]}